# Reaction energies (calculated, gas phase, 298.15 K, from a machine-learned potential, ±0.8 kcal/mol)

reaction: type, heat of reaction (kcal/mol), ΔG (kcal/mol), log10 K
CC(C)c1ccc(C(=O)O)cc1 + chlorine (ClCl) ⇌ CC(C)c1ccc(C(=O)O)c(Cl)c1 + hydrogen chloride (Cl): chlorination of the aromatic ring, -24.1, -23.5, 17.2
CC(C)c1ccc(C(=O)O)cc1 + chlorine (ClCl) ⇌ CC(CCl)c1ccc(C(=O)O)cc1 + hydrogen chloride (Cl): chlorination of a saturated carbon, -28.4, -27.8, 20.4
CC(C)c1ccc(C(=O)O)cc1 + chlorine (ClCl) ⇌ CC(C)(Cl)c1ccc(C(=O)O)cc1 + hydrogen chloride (Cl): chlorination of a saturated carbon, -30.6, -29.3, 21.5
CC(C)c1ccc(C(=O)O)cc1 + chlorine (ClCl) ⇌ CC(C)c1ccc(C(=O)O)cc1Cl + hydrogen chloride (Cl): chlorination of the aromatic ring, -28.3, -27.7, 20.3
CC(C)c1ccc(C(C)C)cc1 + methane (C) ⇌ ethane (CC) + CCc1ccc(C(C)C)cc1: exchange of groups with methane, 3.8, 2.1, -1.5
CC(C)c1ccc(C(C)C)cc1 + chlorine (ClCl) ⇌ CC(C)c1ccc(C(C)(C)Cl)cc1 + hydrogen chloride (Cl): chlorination of a saturated carbon, -31.3, -30.5, 22.3
CC(C)c1ccc(C(C)C)cc1 + methane (C) ⇌ propane (CCC) + Cc1ccc(C(C)C)cc1: exchange of groups with methane, 3.9, 0.9, -0.6
CC(C)c1ccc(C(C)C)cc1 + chlorine (ClCl) ⇌ CC(C)c1ccc(C(C)C)c(Cl)c1 + hydrogen chloride (Cl): chlorination of the aromatic ring, -29.3, -29.1, 21.3
CC(C)c1ccc(C(F)(F)F)cc1 + chlorine (ClCl) ⇌ CC(CCl)c1ccc(C(F)(F)F)cc1 + hydrogen chloride (Cl): chlorination of a saturated carbon, -28.3, -27.7, 20.3
CC(C)c1ccc(C(F)(F)F)cc1 + nitric acid (O[N+](=O)[O-]) ⇌ CC(C)c1ccc(C(F)(F)F)cc1[N+](=O)[O-] + water (O): nitration of the aromatic ring with nitric acid, -25.8, -24.1, 17.7
CC(C)c1ccc(C(F)(F)F)cc1 + nitric acid (O[N+](=O)[O-]) ⇌ CC(C)c1ccc(C(F)(F)F)c([N+](=O)[O-])c1 + water (O): nitration of the aromatic ring with nitric acid, -22.7, -20.9, 15.3
CC(C)c1ccc(C(F)(F)F)cc1 + methane (C) ⇌ Cc1ccc(C(C)C)cc1 + fluoroform (FC(F)F): exchange of groups with methane, 6.0, 3.6, -2.6